# Tautomers (computed, gas phase, 298.15 K, from a machine-learned potential, ±2 kJ/mol)

tautomer A: tautomer B | ΔH (A to B) (kJ/mol) | ΔG (A to B) (kJ/mol)
CC(C)C(O)CC(O)=CC=C(O)O: CC(C)C(O)CC(=O)CCC(=O)O | -138 | -137
CC(C)C(O)CC(O)=CCC(=O)O: CC(C)C(O)CC(=O)CCC(=O)O | -45 | -47
CC(C)C(O)C=C(O)CC=C(O)O: CC(C)C(O)CC(=O)CCC(=O)O | -140 | -142
CC(C)C(O)CC(=O)CC=C(O)O: CC(C)C(O)CC(=O)CCC(=O)O | -100 | -102
C=C(O)OC1CCC(OC(C)=O)CC1: CC(=O)OC1CCC(OC(C)=O)CC1 | -111 | -115
C=C(O)OC1CCC(OC(=C)O)CC1: CC(=O)OC1CCC(OC(C)=O)CC1 | -229 | -236
NC(O)=C1CCCC1O: NC(=O)C1CCCC1O | -87 | -89
N=C(O)C1CCCC1O: NC(=O)C1CCCC1O | -57 | -58
CN(CO)C(=O)C=[N+]([O-])O: CN(CO)C(=O)C[N+](=O)[O-] | -18 | -20
CN(CO)C(O)=C=[N+]([O-])O: CN(CO)C(=O)C[N+](=O)[O-] | -231 | -233
CN(CO)C(O)=C[N+](=O)[O-]: CN(CO)C(=O)C[N+](=O)[O-] | -24 | -27
C1=CNC(=Cc2ccccc2)C=C1: c1ccc(Cc2ccccn2)cc1 (2-benzylpyridine) | -72 | -73
CCc1cnc(S)[nH]1: CCc1c[nH]c(S)n1 | -4 | -5
CCc1c[nH]c(=S)[nH]1: CCc1c[nH]c(S)n1 | 27 | 22